Geometry (computed, gas phase, Å, at the energy minimum)

27
C11H15N
C -1.124 0.167 -1.396
H 1.050 1.181 1.084
H -5.039 2.219 -1.101
C 2.982 -0.580 0.405
H -3.201 2.933 0.302
H 2.399 -1.604 2.939
C 0.762 0.571 0.233
H 2.333 -3.306 2.485
C -0.572 0.851 -0.306
C 2.203 -2.291 2.114
H -2.793 -0.076 -2.714
C 1.639 -0.339 -0.208
C 3.135 -2.004 0.946
C -1.352 1.846 0.287
H -4.876 1.048 -2.266
N -4.419 1.798 -1.773
H 3.758 -0.403 -0.345
H 2.945 -2.715 0.138
H 1.383 -0.971 -1.053
H -0.953 2.393 1.131
H 1.161 -2.166 1.823
H 3.148 0.137 1.212
H 4.171 -2.156 1.255
C -2.625 2.152 -0.177
C -2.392 0.464 -1.865
C -3.164 1.461 -1.260
H -0.558 -0.611 -1.889

Structure: CCC/C=C/c1ccc(N)cc1

27
C11H15N
C -0.746 -2.786 -0.775
H -1.507 -4.180 0.694
N -0.853 4.321 1.042
C 1.809 1.956 0.062
H 1.771 3.943 0.864
C 0.354 -2.199 0.110
H 0.734 -2.997 0.755
C 1.181 3.093 0.545
H -0.911 0.096 -0.662
C -0.311 0.919 -0.301
C 1.498 -1.637 -0.674
H -1.778 4.170 1.409
H -0.313 -3.547 -1.428
H -2.345 -2.632 0.676
C 1.806 -0.344 -0.855
H -0.069 -1.438 0.766
H 2.156 -2.366 -1.134
C 1.083 0.835 -0.354
C -0.949 2.056 0.174
H 2.711 -0.124 -1.410
H -1.133 -2.007 -1.435
H -0.303 4.887 1.666
C -1.879 -3.388 0.043
H 2.890 1.930 0.014
H -2.651 -3.814 -0.596
H -2.031 2.099 0.189
C -0.212 3.155 0.615

Structure: CCC/C=C\c1ccc(N)cc1

22
C11H7N3O
H -2.298 0.391 0.986
C -2.665 -1.591 0.111
H 1.751 -1.183 -1.176
C 3.922 2.686 0.013
C -4.043 -1.990 0.380
O -4.500 -3.047 -0.001
C -1.941 -0.461 0.435
C 2.830 0.595 -0.656
C -0.662 -0.682 -0.118
H -2.050 -3.295 -0.966
N -1.826 -2.393 -0.584
H 1.539 3.213 1.077
H 3.752 0.280 -1.123
C 0.519 0.186 -0.084
C 0.467 1.429 0.550
H -0.447 1.760 1.021
N -0.613 -1.870 -0.737
C 1.582 2.253 0.586
H -4.648 -1.271 0.951
C 2.768 1.836 -0.019
N 4.853 3.376 0.040
C 1.712 -0.222 -0.686

Structure: N#Cc1ccc(-c2cc(C=O)[nH]n2)cc1

30
C9H16O3SSi
C 1.487 2.199 -0.647
O 2.102 -1.111 0.458
H 1.696 -0.293 4.304
H 2.292 -1.552 3.178
C -1.900 -3.602 -0.651
Si -0.098 1.338 -1.109
H 2.360 1.627 -0.967
H -1.947 -4.602 -0.248
O 0.108 1.086 2.381
H -0.303 2.127 -3.437
C -0.049 -0.407 -0.374
H -1.121 0.580 -3.243
H -1.642 3.243 -0.840
H -1.670 -1.117 -1.495
H -1.514 2.303 0.656
H 1.545 2.344 0.433
H 2.713 0.168 2.904
C -1.580 2.233 -0.429
H -0.314 -2.988 0.579
O -0.477 -1.302 2.769
H -2.608 -3.342 -1.427
H 0.638 0.634 -3.366
H 1.538 3.181 -1.119
C -1.005 -2.711 -0.207
S 0.470 -0.305 2.361
C -0.234 1.148 -2.960
H -2.503 1.710 -0.683
C 1.962 -0.523 3.275
C -0.933 -1.360 -0.735
C 0.984 -0.706 0.637

Structure: C=C/C=C(\C(=O)S(C)(=O)=O)[Si](C)(C)C

29
C10H14N2O3
H 1.450 -0.470 -3.993
C 0.458 -1.453 0.705
H -0.283 -3.059 -0.493
H 1.024 3.187 0.421
C 0.823 1.055 0.538
H -1.506 4.051 2.825
N -0.437 -1.326 -1.608
O 0.282 -2.322 1.804
C -0.608 2.624 1.697
H 1.839 -2.156 -0.460
H -1.531 -1.928 0.050
H -2.151 1.732 2.896
O 1.305 -2.565 -2.331
H -0.269 4.616 1.872
N -1.006 3.936 1.959
H 0.258 -1.594 -4.631
C 0.465 -0.897 -3.822
O 1.772 -1.485 0.235
H -0.995 -0.507 -1.761
C 0.123 -0.022 1.076
H 0.932 -2.066 2.465
C 0.494 -1.668 -2.529
H -0.282 -0.106 -3.829
H -1.500 -0.582 2.360
C -0.952 0.243 1.926
C -1.315 1.546 2.234
H 1.663 0.861 -0.112
C -0.518 -2.007 -0.337
C 0.466 2.362 0.845

Structure: CC(=O)NCC(O)(O)c1ccc(N)cc1